Calculated bond dissociation enthalpy by substituent (gas phase, 298.15 K, from a machine-learned potential, ±2 kJ/mol)

| substituent | molecule | product | bond dissociation enthalpy (kJ/mol) |
| --- | --- | --- | --- |
| dimethylamino | CC(Cc1ccccc1)N(C)C | C[CH]N(C)C + [CH2]c1ccccc1 | 287.0 |
| acetyl | CC(=O)C(C)Cc1ccccc1 | C[CH]C(C)=O + [CH2]c1ccccc1 | 288.1 |
| carboxy | CC(Cc1ccccc1)C(=O)O | C[CH]C(=O)O + [CH2]c1ccccc1 | 294.4 |
| nitro | CC(Cc1ccccc1)[N+](=O)[O-] | C[CH][N+](=O)[O-] + [CH2]c1ccccc1 | 314.5 |
| isopropyl | CC(C)C(C)Cc1ccccc1 | C[CH]C(C)C + [CH2]c1ccccc1 | 314.9 |
| chloro | CC(Cl)Cc1ccccc1 | C[CH]Cl + [CH2]c1ccccc1 | 319.5 |
| aminomethyl | CC(CN)Cc1ccccc1 | C[CH]CN + [CH2]c1ccccc1 | 322.3 |
| methylsulfonyl | CC(Cc1ccccc1)S(C)(=O)=O | C[CH]S(C)(=O)=O + [CH2]c1ccccc1 | 328.8 |